Isomers, computed (isolated molecules, 298.15 K, ±1 kJ/mol)

**C13H21F6NO2**

isomer: relative enthalpy (kJ/mol)
CC(C)(C)[C@H]1C[C@@H](OC(F)(F)F)CC[C@@H](OC(F)(F)F)CN1: 3.0
CC(C)(C)[C@H]1C[C@@H](OC(F)(F)F)CC[C@H](OC(F)(F)F)CN1: 1.5
CC(C)(C)[C@H]1C[C@H](OC(F)(F)F)CC[C@@H](OC(F)(F)F)CN1: 0.1
CC(C)(C)[C@H]1C[C@H](OC(F)(F)F)CC[C@H](OC(F)(F)F)CN1: 0.0

**C11H16O2**

C=CCCC(=O)/C=C(/O)C1CCC1: 44.6
C=CCCC(=O)/C=C(\O)C1CCC1: 0.0

**C7H14S2**

CS[C@@H]1CCC[C@@H]1SC: 6.0
CS[C@H]1CCC[C@@H]1SC: 0.0

**C5H8O3**

OC[C@H]1O[C@H]1[C@H]1CO1: 11.8
OC[C@H]1O[C@H]1[C@@H]1CO1: 9.3
OC[C@H]1O[C@@H]1[C@H]1CO1: 2.8
OC[C@H]1O[C@@H]1[C@@H]1CO1: 0.0

**C16H21F3OS**

Cc1cc(/C=C/C2CCCCCCC2)sc1OC(F)(F)F: 6.1
Cc1cc(/C=C\C2CCCCCCC2)sc1OC(F)(F)F: 0.0

**C12H13FO**

O=C(/C=C\CCc1ccccc1)CF: 4.7
O=C(/C=C/CCc1ccccc1)CF: 0.0